# Reaction energies, calculated (isolated molecules, 298.15 K, ±0.8 kcal/mol)

reaction: reaction enthalpy (kcal/mol), Gibbs energy of reaction (kcal/mol)
- NCc1nc(-c2ccccc2)c[nH]1 + ClCl (chlorine) -> NCc1nc(-c2ccccc2Cl)c[nH]1 + Cl (hydrogen chloride): -28.7, -27.9
- NCc1nc(-c2ccccc2)c[nH]1 + ClCl (chlorine) -> NCc1nc(-c2cccc(Cl)c2)c[nH]1 + Cl (hydrogen chloride): -30.0, -29.4
- CC(=O)OC=C(c1ccc(C#N)cc1)C1CC1 + Cl (hydrogen chloride) -> CC(=O)OCC(Cl)(c1ccc(C#N)cc1)C1CC1: -11.7, -0.1
- CC(=O)OC=C(c1ccc(C#N)cc1)C1CC1 + C (methane) -> C#N (hydrogen cyanide) + CC(=O)OC=C(c1ccc(C)cc1)C1CC1: 9.6, 8.0
- C=CC1COC([N+](=O)[O-])C1 + [H][H] (hydrogen) -> CCC1COC([N+](=O)[O-])C1: -30.3, -21.6
- C=CC1COC([N+](=O)[O-])C1 + 3 [H][H] (hydrogen) -> C=CC1COC(N)C1 + 2 O (water): -106.5, -103.3
- O=C1NC(=O)C(c2ccncc2)N1 + ClCl (chlorine) -> O=C1NC(=O)C(Cl)(c2ccncc2)N1 + Cl (hydrogen chloride): -27.4, -26.5
- O=C1NC(=O)C(c2ccncc2)N1 + ClCl (chlorine) -> O=C1NC(=O)C(c2ccnc(Cl)c2)N1 + Cl (hydrogen chloride): -30.5, -29.7
- CN(C)c1nc(C(N)=O)co1 + O[N+](=O)[O-] (nitric acid) -> CN(C)c1nc(C(N)=O)c([N+](=O)[O-])o1 + O (water): -19.5, -18.1
- CN(C)c1nc(C(N)=O)co1 + ClCl (chlorine) -> CN(C)c1nc(C(N)=O)c(Cl)o1 + Cl (hydrogen chloride): -24.3, -23.9
- COc1cccc(NCC(C)(C)C)c1 + ClCl (chlorine) -> COc1ccc(Cl)c(NCC(C)(C)C)c1 + Cl (hydrogen chloride): -30.8, -30.2
- COc1cccc(NCC(C)(C)C)c1 + O[N+](=O)[O-] (nitric acid) -> COc1cc(NCC(C)(C)C)ccc1[N+](=O)[O-] + O (water): -26.8, -25.3